Conformers, computed (isolated molecules, atoms numbered as in the SMILES, hydrogens last, machine-learned potential, ±0.4 kJ/mol):

**CN(C)c1ccc(Cc2ncon2)cc1**

| conformer | shape | energy above the lowest (kJ/mol) |
| --- | --- | --- |
| 1 | C1-N2-C4-C5 -18°; C6-C7-C8-C9 92°; C7-C8-C9-N10 69° | 0.00 |
| 2 | C1-N2-C4-C5 -16°; C6-C7-C8-C9 105°; C7-C8-C9-N10 -72° | 0.04 |
| 3 | C1-N2-C4-C5 162°; C6-C7-C8-C9 82°; C7-C8-C9-N10 -69° | 0.13 |
| 4 | C1-N2-C4-C5 178°; C6-C7-C8-C9 -79°; C7-C8-C9-N10 68° | 1.54 |

**CN(C)c1ccc(Cl)c(CN)n1**

| conformer | shape | energy above the lowest (kJ/mol) |
| --- | --- | --- |
| 1 | C1-N2-C4-C5 14°; C7-C9-C10-N11 178°; C9-C10-N11-H23 56° | 0.00 |
| 2 | C1-N2-C4-C5 -15°; C7-C9-C10-N11 -106°; C9-C10-N11-H23 63° | 1.58 |

**CN(C)c1ccc(F)c(O)c1**

| conformer | shape | energy above the lowest (kJ/mol) |
| --- | --- | --- |
| 1 | C1-N2-C4-C5 -163°; C7-C9-O10-H20 0° | 0.00 |
| 2 | C1-N2-C4-C5 129°; C7-C9-O10-H20 179° | 14.11 |